Computed geometry and vibrations of NS(=O)(=O)c1cccnc1Cc1nnno1, C7H7N5O3S (isolated molecules, Å, at the energy minimum)

23
NS(=O)(=O)c1cccnc1Cc1nnno1
C -0.334 1.632 -1.639
H -1.944 -1.665 0.940
C -1.014 -0.087 -0.098
N 1.063 -0.779 1.932
N 2.555 0.088 -0.526
C -0.098 0.395 -1.043
O 1.728 0.039 -2.827
N 1.544 -1.234 3.140
C -0.014 -1.476 1.730
N 0.820 -2.123 3.625
H 2.850 1.031 -0.733
C -1.443 2.365 -1.257
N -2.081 0.632 0.268
H -0.632 -2.210 -0.126
H -1.659 3.327 -1.698
H 0.347 1.990 -2.399
O 1.218 -1.831 -1.264
C -0.946 -1.438 0.574
H -3.153 2.366 0.051
H 2.327 -0.076 0.452
O -0.254 -2.328 2.712
C -2.278 1.826 -0.288
S 1.397 -0.442 -1.528

Harmonic vibrations (cm^-1): 14, 65, 77, 90, 135, 190, 203, 249, 268, 316, 320, 347, 391, 453, 458, 487, 493, 562, 602, 617, 665, 678, 697, 700, 728, 741, 818, 822, 878, 905, 939, 984, 990, 1013, 1048, 1068, 1093, 1100, 1134, 1155, 1204, 1213, 1221, 1268, 1304, 1314, 1412, 1426, 1446, 1463, 1468, 1478, 1584, 1605, 1611, 1625, 3089, 3147, 3185, 3205, 3219, 3438, 3621
Zero-point energy: 100.1 kcal/mol
Entropy at 298.15 K (vibrations below 60 cm^-1 counted as 60): 479.2 J/(mol K)
Rotational constants (GHz): 0.724, 0.428, 0.314